## Isomers (calculated, gas phase, 298.15 K, machine-learned potential, ±0.5 kcal/mol)

### C5H9F2N

isomer: ΔH relative to the lowest isomer listed (kcal/mol)
C=CC[C@H](N)C(F)F: 0.0
C/C(=C\CN)C(F)F: 1.5
NC/C=C/CC(F)F: 1.9
N[C@H]1CC[C@@H]1C(F)F: 3.1
NCC/C=C/C(F)F: 3.1
NC[C@H]1C[C@@H]1C(F)F: 7.9
CC[C@H]1N[C@@H]1C(F)F: 10.4
CC[N@]1C[C@H]1C(F)F: 15.5

### C9H10ClNSi

N#Cc1ccc(C[SiH2]CCl)cc1: 0.0
N#C[C@H]([SiH3])Cc1ccc(Cl)cc1: 9.5